Computed positions (Å), a relaxed molecule. Atoms in the order of the SMILES, hydrogens last

C=C(/C=C/Br)c1ccc(C)cc1

23
C=C(/C=C/Br)c1ccc(C)cc1
C -2.540 1.670 0.842
C -1.542 0.842 1.186
C -1.404 0.385 2.567
C -0.434 -0.440 2.966
Br -0.281 -1.017 4.749
C -0.554 0.367 0.180
C 0.628 1.071 -0.043
C 1.554 0.618 -0.977
C 1.329 -0.549 -1.705
C 2.318 -1.020 -2.733
C 0.149 -1.254 -1.469
C -0.780 -0.805 -0.539
H -3.257 2.012 1.576
H -2.652 2.013 -0.177
H -2.134 0.743 3.283
H 0.328 -0.838 2.313
H 0.822 1.977 0.517
H 2.466 1.179 -1.139
H 2.087 -0.599 -3.713
H 2.299 -2.104 -2.828
H 3.329 -0.717 -2.472
H -0.043 -2.166 -2.019
H -1.689 -1.366 -0.366

Bonds of each atom but hydrogen, with their lengths:
C1: C2 1.342, H13 1.082, H14 1.081
C2: C1 1.342, C3 1.461, C6 1.488
C3: C2 1.461, C4 1.334, H15 1.083
C4: C3 1.334, Br5 1.880, H16 1.080
Br5: C4 1.880
C6: C2 1.488, C7 1.394, C12 1.393
C7: C6 1.394, C8 1.391, H17 1.083
C8: C7 1.391, C9 1.394, H18 1.083
C9: C8 1.394, C10 1.502, C11 1.395
C10: C9 1.502, H19 1.091, H20 1.088, H21 1.087
C11: C9 1.395, C12 1.389, H22 1.082
C12: C6 1.393, C11 1.389, H23 1.082

Double bonds: C1=C2, C3=C4
Aromatic bonds: C6:C7, C6:C12, C7:C8, C8:C9, C9:C11, C11:C12

C3=C4 E: C2 and Br5 on opposite sides